Isomers (computed, gas phase, 298.15 K)

C9H12ClNOSi (±0.02 eV)

isomer	relative enthalpy (eV)
O=CN(C[SiH3])Cc1ccc(Cl)cc1	1.825
CC(=O)N[SiH2]Cc1ccc(Cl)cc1	0.000
C[Si](C)(C)C(=O)c1ccncc1Cl	1.145

C10H14N4O2 (±0.011 eV)

isomer	relative enthalpy (eV)
O[C@H]1C[C@H]2CCC[C@]2(/C=N\c2nnno2)C1	0.582
O[C@H]1C[C@H]2CCC[C@]2(/C=N/c2nnno2)C1	0.393
O[C@H]1C[C@@H]2CCC[C@]2(/C=N\c2nnno2)C1	0.072
O[C@H]1C[C@H]2CCC[C@@]2(/C=N/c2nnno2)C1	0.000

C9H18N2S2 (±0.01 eV)

isomer	relative enthalpy (eV)
NCCS[C@]12CCCN[C@@H]1CCS2	0.061
NCCS[C@]12CCCN[C@H]1CCS2	0.000